Calculated acidities (isolated molecules, 298.15 K, ±2 kJ/mol)

CP(C)CC(=O)NCCc1ccccc1:

ion formed	atom	deprotonation enthalpy (kJ/mol)
CP(C)CC(=O)[N-]CCc1ccccc1	N	1475.8
CP(C)[CH-]C(=O)NCCc1ccccc1	C	1511.6

CC(CCc1ccccc1)C[N+](=O)[O-]:

ion formed	atom	deprotonation enthalpy (kJ/mol)
CC([CH-][N+](=O)[O-])CCc1ccccc1	C	1468.3

CC(=O)c1nnc(NO)nc1F:

ion formed	atom	deprotonation enthalpy (kJ/mol)
CC(=O)c1nnc([N-]O)nc1F	N	1340.9
CC(=O)c1nnc(N[O-])nc1F	O	1385.2
[CH2-]C(=O)c1nnc(NO)nc1F	C	1466.1

CC(=O)Nc1cccc(S(=O)(=O)NCN)c1:

ion formed	atom	deprotonation enthalpy (kJ/mol)
CC(=O)Nc1cccc(S(=O)(=O)[N-]CN)c1	N	1407.0
CC(=O)[N-]c1cccc(S(=O)(=O)NCN)c1	N	1410.0
[CH2-]C(=O)Nc1cccc(S(=O)(=O)NCN)c1	C	1497.4

CC(=O)NCC=C=COC(F)(F)F:

ion formed	atom	deprotonation enthalpy (kJ/mol)
CC(=O)[N-]CC=C=COC(F)(F)F	N	1467.1
[CH2-]C(=O)NCC=C=COC(F)(F)F	C	1543.4

CC(=O)c1cccc(CN)c1CN:

ion formed	atom	deprotonation enthalpy (kJ/mol)
[CH2-]C(=O)c1cccc(CN)c1CN	C	1491.1
CC(=O)c1cccc(CN)c1C[NH-]	N	1568.8
CC(=O)c1cccc(C[NH-])c1CN	N	1586.1

CS(=O)(=O)CC(=O)NCCc1ccccc1:

ion formed	atom	deprotonation enthalpy (kJ/mol)
CS(=O)(=O)[CH-]C(=O)NCCc1ccccc1	C	1433.7
CS(=O)(=O)CC(=O)[N-]CCc1ccccc1	N	1437.4
[CH2-]S(=O)(=O)CC(=O)NCCc1ccccc1	C	1494.9

CC(=O)N1CCC(C(=O)O)CC1:

ion formed	atom	deprotonation enthalpy (kJ/mol)
CC(=O)N1CCC(C(=O)[O-])CC1	O	1408.5
CC(=O)N1CC[C-](C(=O)O)CC1	C	1508.1
[CH2-]C(=O)N1CCC(C(=O)O)CC1	C	1556.2

NCNC(=O)OCC(F)(F)F:

ion formed	atom	deprotonation enthalpy (kJ/mol)
NC[N-]C(=O)OCC(F)(F)F	N	1460.3
[NH-]CNC(=O)OCC(F)(F)F	N	1582.8

CCCCC(C)S(C)(=O)=O:

ion formed	atom	deprotonation enthalpy (kJ/mol)
[CH2-]S(=O)(=O)C(C)CCCC	C	1529.8
CCCC[C-](C)S(C)(=O)=O	C	1544.7

CC(=O)CC(=O)c1cccc(Br)c1:

ion formed	atom	deprotonation enthalpy (kJ/mol)
CC(=O)[CH-]C(=O)c1cccc(Br)c1	C	1394.3
[CH2-]C(=O)CC(=O)c1cccc(Br)c1	C	1476.6